# Calculated enthalpies of isomers (isolated molecules, 298.15 K, machine-learned potential, ±0.3 kcal/mol)

## C11H17BN6O4

isomer: ΔH relative to the lowest isomer listed (kcal/mol)
- C[C@@]1(B(O)O)CC[C@@H](/N=N/[C@@H](O)c2nnoc2C#N)[C@]1(C)N: 0.0
- C[C@@]1(B(O)O)CC[C@@H](/N=N/[C@H](O)c2nnoc2C#N)[C@]1(C)N: 2.3
- C[C@@]1(B(O)O)CC[C@@H](/N=N\[C@H](O)c2nnoc2C#N)[C@@]1(C)N: 15.5

## C4H7F3N2O2

- O=C(NCO)NCC(F)(F)F: 0.0
- NCNC(=O)OCC(F)(F)F: 4.4
- NCN(C=O)COC(F)(F)F: 16.0
- N=C(CN)OCOC(F)(F)F: 25.6
- N[C@@H](C[N+](=O)[O-])CC(F)(F)F: 74.1
- NC[C@@H](C[N+](=O)[O-])C(F)(F)F: 76.1

## C11H18N3OP

- CN[C@@H]1[C@@H](Oc2ccnnc2)C[C@H]1P(C)C: 0.0
- CN[C@@H]1[C@@H](Oc2ccnnc2)C[C@@H]1P(C)C: 0.2
- CN[C@H]1[C@@H](Oc2ccnnc2)C[C@@H]1P(C)C: 1.6
- CN[C@@H]1[C@H](Oc2ccnnc2)C[C@@H]1P(C)C: 1.9